## Calculated reaction energies (isolated molecules, 298.15 K, machine-learned potential, ±3 kJ/mol)

| reaction | heat of reaction (kJ/mol) | Gibbs energy of reaction (kJ/mol) |
| --- | --- | --- |
| CS(=O)(=O)C(N)(O)CF = CS(=O)(=O)C(N)=CF + water (O) | 55 | 7 |
| CNCCO + methane (C) = CCNC + methanol (CO) | 31 | 22 |
| N#CC1CCCC(N)C1 + chlorine (ClCl) = N#CC1CCCC(N)C1Cl + hydrogen chloride (Cl) | -125 | -122 |
| C#CCC(C)CSC + hydrogen peroxide (OO) = C#CCC(C)CS(C)=O + water (O) | -221 | -214 |
| NCCC=NC[N+](=O)[O-] + chlorine (ClCl) = NCCC=NC(Cl)[N+](=O)[O-] + hydrogen chloride (Cl) | -110 | -109 |